Electron affinities of radicals, computed (gas phase, 298.15 K, machine-learned potential, ±0.5 kcal/mol)

radical: anion; electron affinity (kcal/mol)
[NH]Cc1ccc(S)c(C(F)(F)F)c1: [NH-]Cc1ccc(S)c(C(F)(F)F)c1; 31.8
NCc1ccc([S])c(C(F)(F)F)c1: NCc1ccc([S-])c(C(F)(F)F)c1; 64.1
[O]CCC=CC=NCCO: [O-]CCC=CC=NCCO; 54.4
[O]CCN=CC=CCCO: [O-]CCN=CC=CCCO; 48.5
C=CC([O])c1ccc(N)cc1: C=CC([O-])c1ccc(N)cc1; 52.2
C=CC(O)c1ccc([NH])cc1: C=CC(O)c1ccc([NH-])cc1; 43.7
C[C](CCCl)C(N)=O: C[C-](CCCl)C(N)=O; 38.3
CC(CCCl)C([NH])=O: CC(CCCl)C([NH-])=O; 71.5
C=C[CH]C(=O)Nc1cccc(Cl)c1: C=C[CH-]C(=O)Nc1cccc(Cl)c1; 47.3
C=CCC(=O)[N]c1cccc(Cl)c1: C=CCC(=O)[N-]c1cccc(Cl)c1; 70.2
[O]c1cocc1CO: [O-]c1cocc1CO; 51.7
[NH]C(=O)c1ccc2ccc(Cl)nc2c1: [NH-]C(=O)c1ccc2ccc(Cl)nc2c1; 77.0